**Reaction enthalpies from bond strengths, calculated (gas phase, 298.15 K, bond dissociation enthalpies in kJ/mol, machine-learned potential, ±2 kJ/mol)**

CC(=O)NCCc1cccc(C(C)C)c1 + methane, C → N-methylacetamide, CNC(C)=O + CCc1cccc(C(C)C)c1; broken N-C in CC(=O)NCCc1cccc(C(C)C)c1 410.0, C-H in methane, C 438.0; formed N-C in N-methylacetamide, CNC(C)=O 394.4, C-H in CCc1cccc(C(C)C)c1 425.8; ΔH 848.0 - 820.2 = 27.8 kJ/mol

CON1CCC(C(N)=O)CC1 + water, O → CON1CCC(C(=O)O)CC1 + ammonia, N; broken C-N in CON1CCC(C(N)=O)CC1 411.8, O-H in water, O 496.4; formed C-O in CON1CCC(C(=O)O)CC1 454.9, N-H in ammonia, N 448.6; ΔH 908.2 - 903.5 = 4.7 kJ/mol